**Computed bonds broken and formed (gas phase, 298.15 K, bond dissociation enthalpies in kcal/mol, from a machine-learned potential, ±0.6 kcal/mol)**

CN(C)N1CCC(CO)CC1=O + OO (hydrogen peroxide) → OCO + CN(C)N1CCC(O)CC1=O; broken C-C in CN(C)N1CCC(CO)CC1=O 86.1, O-O in OO (hydrogen peroxide) 50.1; formed C-O in OCO 98.7, C-O in CN(C)N1CCC(O)CC1=O 96.0; ΔH 136.2 - 194.7 = -58.5 kcal/mol